Reaction energies, calculated (isolated molecules, 298.15 K, machine-learned potential, ±0.03 eV)

reaction	reaction enthalpy (eV)	ΔG (eV)	log10 K
C[N+](C)([O-])CCS + methane, C = CCS + C[N+](C)(C)[O-]	0.181	0.097	-1.6
C[N+](C)([O-])CCS + chlorine, ClCl = C[N+](C)([O-])C(Cl)CS + hydrogen chloride, Cl	-1.301	-1.280	21.6
C[N+](C)([O-])CCS + methane, C = CC[N+](C)(C)[O-] + methanethiol, CS	0.146	0.039	-0.7
C[N+](C)([O-])CCS + chlorine, ClCl = C[N+](C)([O-])CC(S)Cl + hydrogen chloride, Cl	-1.179	-1.149	19.4
C[N+](C)([O-])CC[N+](=O)[O-] + 3 hydrogen, [H][H] = C[N+](C)([O-])CCN + 2 water, O	-4.523	-4.371	73.9
C[N+](C)([O-])CC[N+](=O)[O-] + methane, C = CC[N+](=O)[O-] + C[N+](C)(C)[O-]	0.162	0.071	-1.2
C[N+](C)([O-])CC[N+](=O)[O-] + chlorine, ClCl = C[N+]([O-])(CCl)CC[N+](=O)[O-] + hydrogen chloride, Cl	-1.190	-1.159	19.6
C[N+](C)([O-])CC[N+](=O)[O-] + methane, C = CC[N+](C)(C)[O-] + nitromethane, C[N+](=O)[O-]	0.179	0.048	-0.8
C[N+](C)([O-])CC[N+](=O)[O-] + chlorine, ClCl = C[N+](C)([O-])CC(Cl)[N+](=O)[O-] + hydrogen chloride, Cl	-0.998	-0.975	16.5
C[N+](C)([O-])CC[Si](C)(C)C + methane, C = CC[Si](C)(C)C + C[N+](C)(C)[O-]	0.318	0.209	-3.5
C[N+](C)([O-])CC[Si](C)(C)C + chlorine, ClCl = C[N+](C)([O-])CC(Cl)[Si](C)(C)C + hydrogen chloride, Cl	-1.229	-1.194	20.2
C[N+](C)([O-])CC[Si](C)(C)C + methane, C = CC[N+](C)(C)[O-] + C[Si](C)(C)C	0.111	0.049	-0.8
C[N+](C)([O-])CC[Si](C)(C)C + chlorine, ClCl = C[N+](C)([O-])CC[Si](C)(C)CCl + hydrogen chloride, Cl	-1.254	-1.215	20.5
C[N+](C)([O-])CCc1ccc(C#N)cc1 + chlorine, ClCl = C[N+]([O-])(CCl)CCc1ccc(C#N)cc1 + hydrogen chloride, Cl	-1.270	-1.232	20.8
C[N+](C)([O-])CCc1ccc(C#N)cc1 + chlorine, ClCl = C[N+](C)([O-])CCc1ccc(C#N)cc1Cl + hydrogen chloride, Cl	-1.262	-1.228	20.8
C[N+](C)([O-])CCc1ccc(C#N)cc1 + chlorine, ClCl = C[N+](C)([O-])C(Cl)Cc1ccc(C#N)cc1 + hydrogen chloride, Cl	-1.324	-1.282	21.7
C[N+](C)([O-])CCc1ccc(C#N)cc1 + methane, C = CC[N+](C)(C)[O-] + Cc1ccc(C#N)cc1	0.110	-0.025	0.4
C[N+](C)([O-])CCc1ccc(C#N)cc1 + chlorine, ClCl = C[N+](C)([O-])CCc1ccc(C#N)c(Cl)c1 + hydrogen chloride, Cl	-1.191	-1.159	19.6
C[N+](C)([O-])CCc1ccc(C#N)cc1 + methane, C = CCc1ccc(C#N)cc1 + C[N+](C)(C)[O-]	0.184	0.093	-1.6
C[N+](C)([O-])CCc1ccc(C#N)cc1 + nitric acid, O[N+](=O)[O-] = C[N+](C)([O-])CCc1ccc(C#N)c([N+](=O)[O-])c1 + water, O	-1.055	-0.976	16.5
C[N+](C)([O-])CCc1ccc(C#N)cc1 + water, O = C[N+](C)([O-])CCc1ccc(C(N)=O)cc1	-0.759	-0.264	4.5